Bond dissociation enthalpy by substituent, calculated (isolated molecules, 298.15 K, ±2 kJ/mol)

{"substituent": "amino", "molecule": "CC(C)(C)COC(=O)C(N)N", "product": "CC(C)(C)COC(=O)[CH]N + [NH2]", "bond_dissociation_enthalpy_kj_per_mol": 291.2}
{"substituent": "phenyl", "molecule": "CC(C)(C)COC(=O)C(N)c1ccccc1", "product": "CC(C)(C)COC(=O)[CH]c1ccccc1 + [NH2]", "bond_dissociation_enthalpy_kj_per_mol": 298.5}
{"substituent": "mercapto", "molecule": "CC(C)(C)COC(=O)C(N)S", "product": "CC(C)(C)COC(=O)[CH]S + [NH2]", "bond_dissociation_enthalpy_kj_per_mol": 304.9}
{"substituent": "cyclopropyl", "molecule": "CC(C)(C)COC(=O)C(N)C1CC1", "product": "CC(C)(C)COC(=O)[CH]C1CC1 + [NH2]", "bond_dissociation_enthalpy_kj_per_mol": 324.0}
{"substituent": "formyl", "molecule": "CC(C)(C)COC(=O)C(N)C=O", "product": "CC(C)(C)COC(=O)[CH]C=O + [NH2]", "bond_dissociation_enthalpy_kj_per_mol": 326.2}
{"substituent": "carbamoyl", "molecule": "CC(C)(C)COC(=O)C(N)C(N)=O", "product": "CC(C)(C)COC(=O)[CH]C(N)=O + [NH2]", "bond_dissociation_enthalpy_kj_per_mol": 332.4}
{"substituent": "methoxy", "molecule": "COC(N)C(=O)OCC(C)(C)C", "product": "CO[CH]C(=O)OCC(C)(C)C + [NH2]", "bond_dissociation_enthalpy_kj_per_mol": 332.6}
{"substituent": "carboxy", "molecule": "CC(C)(C)COC(=O)C(N)C(=O)O", "product": "CC(C)(C)COC(=O)[CH]C(=O)O + [NH2]", "bond_dissociation_enthalpy_kj_per_mol": 334.6}
{"substituent": "methyl", "molecule": "CC(N)C(=O)OCC(C)(C)C", "product": "C[CH]C(=O)OCC(C)(C)C + [NH2]", "bond_dissociation_enthalpy_kj_per_mol": 334.6}
{"substituent": "isopropyl", "molecule": "CC(C)C(N)C(=O)OCC(C)(C)C", "product": "CC(C)[CH]C(=O)OCC(C)(C)C + [NH2]", "bond_dissociation_enthalpy_kj_per_mol": 338.9}
{"substituent": "benzyl", "molecule": "CC(C)(C)COC(=O)C(N)Cc1ccccc1", "product": "CC(C)(C)COC(=O)[CH]Cc1ccccc1 + [NH2]", "bond_dissociation_enthalpy_kj_per_mol": 342.1}
{"substituent": "H", "molecule": "CC(C)(C)COC(=O)CN", "product": "[CH2]C(=O)OCC(C)(C)C + [NH2]", "bond_dissociation_enthalpy_kj_per_mol": 345.2}
{"substituent": "aminomethyl", "molecule": "CC(C)(C)COC(=O)C(N)CN", "product": "CC(C)(C)COC(=O)[CH]CN + [NH2]", "bond_dissociation_enthalpy_kj_per_mol": 346.6}
{"substituent": "methoxycarbonyl", "molecule": "COC(=O)C(N)C(=O)OCC(C)(C)C", "product": "COC(=O)[CH]C(=O)OCC(C)(C)C + [NH2]", "bond_dissociation_enthalpy_kj_per_mol": 347.2}
{"substituent": "acetoxy", "molecule": "CC(=O)OC(N)C(=O)OCC(C)(C)C", "product": "CC(=O)O[CH]C(=O)OCC(C)(C)C + [NH2]", "bond_dissociation_enthalpy_kj_per_mol": 352.4}
{"substituent": "hydroxymethyl", "molecule": "CC(C)(C)COC(=O)C(N)CO", "product": "CC(C)(C)COC(=O)[CH]CO + [NH2]", "bond_dissociation_enthalpy_kj_per_mol": 354.6}
{"substituent": "bromo", "molecule": "CC(C)(C)COC(=O)C(N)Br", "product": "CC(C)(C)COC(=O)[CH]Br + [NH2]", "bond_dissociation_enthalpy_kj_per_mol": 360.0}
{"substituent": "methylsulfonyl", "molecule": "CC(C)(C)COC(=O)C(N)S(C)(=O)=O", "product": "CC(C)(C)COC(=O)[CH]S(C)(=O)=O + [NH2]", "bond_dissociation_enthalpy_kj_per_mol": 367.8}
{"substituent": "fluoro", "molecule": "CC(C)(C)COC(=O)C(N)F", "product": "CC(C)(C)COC(=O)[CH]F + [NH2]", "bond_dissociation_enthalpy_kj_per_mol": 374.6}
{"substituent": "nitro", "molecule": "CC(C)(C)COC(=O)C(N)[N+](=O)[O-]", "product": "CC(C)(C)COC(=O)[CH][N+](=O)[O-] + [NH2]", "bond_dissociation_enthalpy_kj_per_mol": 381.5}

{"substituent": "vinyl", "molecule": "C=CCOCc1ccccc1", "product": "C=C[CH]OCc1ccccc1 + [H]", "bond_dissociation_enthalpy_kj_per_mol": 337.9}
{"substituent": "formyl", "molecule": "O=CCOCc1ccccc1", "product": "O=C[CH]OCc1ccccc1 + [H]", "bond_dissociation_enthalpy_kj_per_mol": 348.1}
{"substituent": "acetyl", "molecule": "CC(=O)COCc1ccccc1", "product": "CC(=O)[CH]OCc1ccccc1 + [H]", "bond_dissociation_enthalpy_kj_per_mol": 353.7}
{"substituent": "ethynyl", "molecule": "C#CCOCc1ccccc1", "product": "C#C[CH]OCc1ccccc1 + [H]", "bond_dissociation_enthalpy_kj_per_mol": 355.8}
{"substituent": "cyano", "molecule": "N#CCOCc1ccccc1", "product": "N#C[CH]OCc1ccccc1 + [H]", "bond_dissociation_enthalpy_kj_per_mol": 366.5}
{"substituent": "carbamoyl", "molecule": "NC(=O)COCc1ccccc1", "product": "NC(=O)[CH]OCc1ccccc1 + [H]", "bond_dissociation_enthalpy_kj_per_mol": 374.3}
{"substituent": "nitro", "molecule": "O=[N+]([O-])COCc1ccccc1", "product": "O=[N+]([O-])[CH]OCc1ccccc1 + [H]", "bond_dissociation_enthalpy_kj_per_mol": 390.4}
{"substituent": "methyl", "molecule": "CCOCc1ccccc1", "product": "C[CH]OCc1ccccc1 + [H]", "bond_dissociation_enthalpy_kj_per_mol": 398.5}
{"substituent": "ethyl", "molecule": "CCCOCc1ccccc1", "product": "CC[CH]OCc1ccccc1 + [H]", "bond_dissociation_enthalpy_kj_per_mol": 399.8}
{"substituent": "isopropyl", "molecule": "CC(C)COCc1ccccc1", "product": "CC(C)[CH]OCc1ccccc1 + [H]", "bond_dissociation_enthalpy_kj_per_mol": 400.6}
{"substituent": "trifluoromethyl", "molecule": "FC(F)(F)COCc1ccccc1", "product": "FC(F)(F)[CH]OCc1ccccc1 + [H]", "bond_dissociation_enthalpy_kj_per_mol": 401.9}
{"substituent": "hydroxymethyl", "molecule": "OCCOCc1ccccc1", "product": "OC[CH]OCc1ccccc1 + [H]", "bond_dissociation_enthalpy_kj_per_mol": 404.0}
{"substituent": "propargyl", "molecule": "C#CCCOCc1ccccc1", "product": "C#CC[CH]OCc1ccccc1 + [H]", "bond_dissociation_enthalpy_kj_per_mol": 404.5}
{"substituent": "chloro", "molecule": "ClCOCc1ccccc1", "product": "Cl[CH]OCc1ccccc1 + [H]", "bond_dissociation_enthalpy_kj_per_mol": 405.5}
{"substituent": "methylsulfonyl", "molecule": "CS(=O)(=O)COCc1ccccc1", "product": "CS(=O)(=O)[CH]OCc1ccccc1 + [H]", "bond_dissociation_enthalpy_kj_per_mol": 406.3}
{"substituent": "acetamido", "molecule": "CC(=O)NCOCc1ccccc1", "product": "CC(=O)N[CH]OCc1ccccc1 + [H]", "bond_dissociation_enthalpy_kj_per_mol": 406.5}
{"substituent": "methoxy", "molecule": "COCOCc1ccccc1", "product": "CO[CH]OCc1ccccc1 + [H]", "bond_dissociation_enthalpy_kj_per_mol": 407.4}
{"substituent": "bromo", "molecule": "BrCOCc1ccccc1", "product": "Br[CH]OCc1ccccc1 + [H]", "bond_dissociation_enthalpy_kj_per_mol": 410.6}
{"substituent": "fluoro", "molecule": "FCOCc1ccccc1", "product": "F[CH]OCc1ccccc1 + [H]", "bond_dissociation_enthalpy_kj_per_mol": 416.3}
{"substituent": "acetoxy", "molecule": "CC(=O)OCOCc1ccccc1", "product": "CC(=O)O[CH]OCc1ccccc1 + [H]", "bond_dissociation_enthalpy_kj_per_mol": 418.4}

{"substituent": "acetamido", "molecule": "CC(=O)Nc1cccc(C(=O)NCN(C)C)c1", "product": "CC(=O)Nc1[c]c(C(=O)NCN(C)C)ccc1 + [H]", "bond_dissociation_enthalpy_kj_per_mol": 459.5}
{"substituent": "isopropyl", "molecule": "CC(C)c1cccc(C(=O)NCN(C)C)c1", "product": "CC(C)c1[c]c(C(=O)NCN(C)C)ccc1 + [H]", "bond_dissociation_enthalpy_kj_per_mol": 459.5}
{"substituent": "cyclopropyl", "molecule": "CN(C)CNC(=O)c1cccc(C2CC2)c1", "product": "CN(C)CNC(=O)c1[c]c(C2CC2)ccc1 + [H]", "bond_dissociation_enthalpy_kj_per_mol": 460.7}
{"substituent": "vinyl", "molecule": "C=Cc1cccc(C(=O)NCN(C)C)c1", "product": "C=Cc1[c]c(C(=O)NCN(C)C)ccc1 + [H]", "bond_dissociation_enthalpy_kj_per_mol": 460.9}
{"substituent": "H", "molecule": "CN(C)CNC(=O)c1ccccc1", "product": "CN(C)CNC(=O)c1[c]cccc1 + [H]", "bond_dissociation_enthalpy_kj_per_mol": 462.5}
{"substituent": "methyl", "molecule": "Cc1cccc(C(=O)NCN(C)C)c1", "product": "Cc1[c]c(C(=O)NCN(C)C)ccc1 + [H]", "bond_dissociation_enthalpy_kj_per_mol": 462.6}
{"substituent": "acetoxy", "molecule": "CC(=O)Oc1cccc(C(=O)NCN(C)C)c1", "product": "CC(=O)Oc1[c]c(C(=O)NCN(C)C)ccc1 + [H]", "bond_dissociation_enthalpy_kj_per_mol": 462.6}
{"substituent": "dimethylamino", "molecule": "CN(C)CNC(=O)c1cccc(N(C)C)c1", "product": "CN(C)CNC(=O)c1[c]c(N(C)C)ccc1 + [H]", "bond_dissociation_enthalpy_kj_per_mol": 463.3}
{"substituent": "carbamoyl", "molecule": "CN(C)CNC(=O)c1cccc(C(N)=O)c1", "product": "CN(C)CNC(=O)c1[c]c(C(N)=O)ccc1 + [H]", "bond_dissociation_enthalpy_kj_per_mol": 463.3}
{"substituent": "hydroxymethyl", "molecule": "CN(C)CNC(=O)c1cccc(CO)c1", "product": "CN(C)CNC(=O)c1[c]c(CO)ccc1 + [H]", "bond_dissociation_enthalpy_kj_per_mol": 463.7}
{"substituent": "methoxycarbonyl", "molecule": "COC(=O)c1cccc(C(=O)NCN(C)C)c1", "product": "COC(=O)c1[c]c(C(=O)NCN(C)C)ccc1 + [H]", "bond_dissociation_enthalpy_kj_per_mol": 466.1}
{"substituent": "methoxy", "molecule": "COc1cccc(C(=O)NCN(C)C)c1", "product": "COc1[c]c(C(=O)NCN(C)C)ccc1 + [H]", "bond_dissociation_enthalpy_kj_per_mol": 467.3}
{"substituent": "carboxy", "molecule": "CN(C)CNC(=O)c1cccc(C(=O)O)c1", "product": "CN(C)CNC(=O)c1[c]c(C(=O)O)ccc1 + [H]", "bond_dissociation_enthalpy_kj_per_mol": 467.8}
{"substituent": "ethynyl", "molecule": "C#Cc1cccc(C(=O)NCN(C)C)c1", "product": "C#Cc1[c]c(C(=O)NCN(C)C)ccc1 + [H]", "bond_dissociation_enthalpy_kj_per_mol": 467.9}
{"substituent": "bromo", "molecule": "CN(C)CNC(=O)c1cccc(Br)c1", "product": "CN(C)CNC(=O)c1[c]c(Br)ccc1 + [H]", "bond_dissociation_enthalpy_kj_per_mol": 468.2}
{"substituent": "trifluoromethyl", "molecule": "CN(C)CNC(=O)c1cccc(C(F)(F)F)c1", "product": "CN(C)CNC(=O)c1[c]c(C(F)(F)F)ccc1 + [H]", "bond_dissociation_enthalpy_kj_per_mol": 468.7}
{"substituent": "cyano", "molecule": "CN(C)CNC(=O)c1cccc(C#N)c1", "product": "CN(C)CNC(=O)c1[c]c(C#N)ccc1 + [H]", "bond_dissociation_enthalpy_kj_per_mol": 470.3}
{"substituent": "methylsulfonyl", "molecule": "CN(C)CNC(=O)c1cccc(S(C)(=O)=O)c1", "product": "CN(C)CNC(=O)c1[c]c(S(C)(=O)=O)ccc1 + [H]", "bond_dissociation_enthalpy_kj_per_mol": 470.6}
{"substituent": "amino", "molecule": "CN(C)CNC(=O)c1cccc(N)c1", "product": "CN(C)CNC(=O)c1[c]c(N)ccc1 + [H]", "bond_dissociation_enthalpy_kj_per_mol": 471.3}
{"substituent": "fluoro", "molecule": "CN(C)CNC(=O)c1cccc(F)c1", "product": "CN(C)CNC(=O)c1[c]c(F)ccc1 + [H]", "bond_dissociation_enthalpy_kj_per_mol": 474.3}